Calculated bond strengths (isolated molecules, 298.15 K, some bonds left out, ±2 kJ/mol)

CS(=O)(=O)C1CC(=O)N1:

| bond | radicals formed | bond dissociation enthalpy (kJ/mol) |
| --- | --- | --- |
| N-H | CS(=O)(=O)C1CC(=O)[N]1 + hydrogen atom ([H]) | 454.5 |
| C-H | [CH2]S(=O)(=O)C1CC(=O)N1 + hydrogen atom ([H]) | 436.1 |
| C-H | CS(=O)(=O)C1[CH]C(=O)N1 + hydrogen atom ([H]) | 421.8 |
| C-H | CS(=O)(=O)[C]1CC(=O)N1 + hydrogen atom ([H]) | 405.0 |
| C-S | methyl radical ([CH3]) + O=C1CC([S](=O)=O)N1 | 300.9 |
| C-S | C[S](=O)=O + O=C1C[CH]N1 | 286.4 |

CS(=O)(=O)C1CNC1=O:

| bond | radicals formed | bond dissociation enthalpy (kJ/mol) |
| --- | --- | --- |
| N-H | CS(=O)(=O)C1C[N]C1=O + hydrogen atom ([H]) | 459.6 |
| C-H | [CH2]S(=O)(=O)C1CNC1=O + hydrogen atom ([H]) | 437.4 |
| C-H | CS(=O)(=O)[C]1CNC1=O + hydrogen atom ([H]) | 432.1 |
| C-H | CS(=O)(=O)C1[CH]NC1=O + hydrogen atom ([H]) | 414.1 |
| C-S | methyl radical ([CH3]) + O=C1NCC1[S](=O)=O | 315.2 |
| C-S | C[S](=O)=O + O=C1[CH]CN1 | 301.3 |

CS(=O)C1CNC1=O:

| bond | radicals formed | bond dissociation enthalpy (kJ/mol) |
| --- | --- | --- |
| N-H | CS(=O)C1C[N]C1=O + hydrogen atom ([H]) | 453.8 |
| C-H | [CH2]S(=O)C1CNC1=O + hydrogen atom ([H]) | 426.2 |
| C-H | CS(=O)[C]1CNC1=O + hydrogen atom ([H]) | 417.0 |
| C-H | CS(=O)C1[CH]NC1=O + hydrogen atom ([H]) | 412.4 |
| C-S | methyl radical ([CH3]) + O=[S]C1CNC1=O | 233.3 |
| C-S | C[S]=O + O=C1[CH]CN1 | 229.0 |

CSC1C(=O)NC1CF:

| bond | radicals formed | bond dissociation enthalpy (kJ/mol) |
| --- | --- | --- |
| C-F | [CH2]C1NC(=O)C1SC + fluorine atom ([F]) | 465.0 |
| C-H | CSC1C(=O)NC1[CH]F + hydrogen atom ([H]) | 419.6 |
| C-H | CSC1[C](CF)NC1=O + hydrogen atom ([H]) | 407.3 |
| C-H | [CH2]SC1C(=O)NC1CF + hydrogen atom ([H]) | 397.1 |
| C-C | CSC1[CH]NC1=O + [CH2]F | 380.4 |
| C-H | CS[C]1C(=O)NC1CF + hydrogen atom ([H]) | 373.8 |
| C-S | methyl radical ([CH3]) + O=C1NC(CF)C1[S] | 312.5 |
| C-S | C[S] + O=C1[CH]C(CF)N1 | 310.5 |

CSC1C(=O)NC1CO:

| bond | radicals formed | bond dissociation enthalpy (kJ/mol) |
| --- | --- | --- |
| O-H | CSC1C(=O)NC1C[O] + hydrogen atom ([H]) | 446.8 |
| C-H | CSC1[C](CO)NC1=O + hydrogen atom ([H]) | 406.9 |
| C-H | [CH2]SC1C(=O)NC1CO + hydrogen atom ([H]) | 395.4 |
| C-O | [CH2]C1NC(=O)C1SC + hydroxyl radical ([OH]) | 392.7 |
| C-H | CSC1C(=O)NC1[CH]O + hydrogen atom ([H]) | 391.9 |
| C-H | CS[C]1C(=O)NC1CO + hydrogen atom ([H]) | 371.7 |
| C-C | CSC1[CH]NC1=O + [CH2]O | 364.3 |
| C-S | methyl radical ([CH3]) + O=C1NC(CO)C1[S] | 308.9 |
| C-S | C[S] + O=C1[CH]C(CO)N1 | 308.8 |

NC(=O)C1CC(=O)N1:

| bond | radicals formed | bond dissociation enthalpy (kJ/mol) |
| --- | --- | --- |
| N-H | [NH]C(=O)C1CC(=O)N1 + hydrogen atom ([H]) | 477.5 |
| N-H | NC(=O)C1CC(=O)[N]1 + hydrogen atom ([H]) | 450.1 |
| C-N | amino radical ([NH2]) + O=[C]C1CC(=O)N1 | 422.8 |
| C-H | NC(=O)C1[CH]C(=O)N1 + hydrogen atom ([H]) | 420.5 |
| C-H | NC(=O)[C]1CC(=O)N1 + hydrogen atom ([H]) | 379.4 |
| C-C | N[C]=O + O=C1C[CH]N1 | 360.4 |